Calculated geometry of C[S@](=O)\C=C/C=C/C=C/CN, C8H13NOS (gas phase, Å, at the energy minimum)

Rotational constants (GHz): 2.948, 0.257, 0.248

24
C[S@](=O)\C=C/C=C/C=C/CN C8H13NOS
C -3.6616 -2.3220 2.4237
H 2.3961 2.3364 -0.9125
H 5.5498 0.9344 -2.0476
H -1.8577 1.6616 1.2649
H 1.2777 -0.4739 -1.4080
H 3.5270 1.5302 -3.0633
C 0.1920 0.9581 -0.1997
C -0.8666 0.1686 0.0740
C -3.0693 -0.0114 1.2732
H 3.3572 -0.1257 -2.4882
O -2.5048 -2.3317 0.0580
S -3.5949 -1.6225 0.7656
C 1.3096 0.5380 -1.0167
H -4.3607 -1.7541 3.0343
N 4.7610 1.1414 -1.4502
H 4.8229 0.5226 -0.6526
H 0.2257 1.9654 0.2053
C -1.9560 0.6436 0.8997
C 2.3529 1.3279 -1.3112
H -4.0073 -3.3464 2.3102
H -3.8194 0.4845 1.8790
C 3.5045 0.9104 -2.1643
H -2.6587 -2.2979 2.8432
H -0.9196 -0.8372 -0.3170